## Heats of reaction (calculated, gas phase, 298.15 K, machine-learned potential, ±3 kJ/mol)

reaction: type; heat of reaction (kJ/mol); Gibbs energy of reaction (kJ/mol)
- COC(=O)COC=CCC(=O)O + hydrogen chloride (Cl) -> COC(=O)COCC(Cl)CC(=O)O: addition of hydrogen chloride to the C=C bond; -51.8; -8.1
- COC(=O)COC=CCC(=O)O + chlorine (ClCl) -> COC(=O)C(Cl)OC=CCC(=O)O + hydrogen chloride (Cl): chlorination of a saturated carbon; -108.2; -106.8
- CC(c1nn[nH]c1Cl)C1CCCCS1 + methane (C) -> CC1CCCCS1 + CCc1nn[nH]c1Cl: exchange of groups with methane; 15.8; 3.3
- CC(c1nn[nH]c1Cl)C1CCCCS1 + hydrogen peroxide (OO) -> CC(c1nn[nH]c1Cl)C1CCCCS1=O + water (O): oxidation of the sulfur atom with hydrogen peroxide; -213.1; -204.9
- CC(C)COC(=O)NC[N+](=O)[O-] + water (O) -> CC(C)CO + O=C(O)NC[N+](=O)[O-]: hydrolysis of the C(=O)-O bond; 22.1; 12.8
- CC(C)COC(=O)NC[N+](=O)[O-] + methane (C) -> ethane (CC) + CCCOC(=O)NC[N+](=O)[O-]: exchange of groups with methane; 19.1; 13.1
- COB(O)c1nnno1 + chlorine (ClCl) -> OB(OCCl)c1nnno1 + hydrogen chloride (Cl): chlorination of a saturated carbon; -135.6; -131.4
- O=S1(=O)CCC=C1Br + chlorine (ClCl) -> O=S1(=O)CC(Cl)C=C1Br + hydrogen chloride (Cl): chlorination of a saturated carbon; -111.9; -109.6
- O=S1(=O)CCC=C1Br + hydrogen chloride (Cl) -> O=S1(=O)CCC=C1Cl + hydrogen bromide (Br): exchange of bromine for chlorine; 7.6; 7.4
- CCn1nnc(Br)n1 + hydrogen chloride (Cl) -> CCn1nnc(Cl)n1 + hydrogen bromide (Br): exchange of bromine for chlorine; 2.8; 2.8
- CCn1nnc(Br)n1 + chlorine (ClCl) -> ClCCn1nnc(Br)n1 + hydrogen chloride (Cl): chlorination of a saturated carbon; -108.4; -104.9
- C=CC1CC(C(C)C)CCC1OC(C)=O + hydrogen chloride (Cl) -> CC(=O)OC1CCC(C(C)C)CC1CCCl: addition of hydrogen chloride to the C=C bond; -61.5; -15.5
- C=CC1CC(C(C)C)CCC1OC(C)=O + chlorine (ClCl) -> C=CC1CC(C(C)C)CC(Cl)C1OC(C)=O + hydrogen chloride (Cl): chlorination of a saturated carbon; -127.2; -124.2
- NCc1cscn1 + methane (C) -> methylamine (CN) + Cc1cscn1: exchange of groups with methane; 17.9; 9.7
- NCc1cscn1 + chlorine (ClCl) -> NCc1csc(Cl)n1 + hydrogen chloride (Cl): chlorination of the aromatic ring; -112.5; -110.6